**Computed geometry (gas phase, Å, at the energy minimum)**

29
C10H17NO
C -0.3130 0.0527 0.4166
C -1.9476 2.6418 -1.9014
C 2.0844 -2.6340 0.0016
C -2.0552 -1.4020 1.2295
H 2.6013 0.4268 1.5243
C 3.3341 -2.4381 0.8202
C -0.8586 1.9893 -1.1092
H -2.4461 -1.6692 0.2487
H -1.8453 0.0726 -1.0587
H 2.1856 -3.0785 -0.9766
H 1.1770 -2.8842 0.5306
N 0.8913 0.4352 0.3754
H 3.1140 -0.7904 -0.6331
C 2.6351 -1.2553 0.2177
H -2.0898 -2.2735 1.8753
C -1.3828 0.7722 -0.3566
H -1.9872 4.4928 -0.8994
H -0.0462 1.6719 -1.7632
H 3.2542 -2.5724 1.8891
O -0.6864 -1.0307 1.1650
H 4.2762 -2.7458 0.3933
C -2.4049 3.8737 -1.6828
H -2.3914 2.0510 -2.6973
H -2.6676 -0.6131 1.6639
H -0.4293 2.6969 -0.4012
H -3.1989 4.2965 -2.2811
C 1.8992 -0.3051 1.1231
H 1.4752 -0.8640 1.9610
H -2.1776 1.0831 0.3251

Structure: C=CCC/C(=N/CC1CC1)OC

29
C10H17NO
H 2.2211 -0.1920 2.3965
H 0.8751 2.4923 1.7074
C -2.7329 0.1602 -1.4331
C -2.0813 -0.2999 -2.7112
N 0.0042 -0.4436 -0.6968
H -3.7064 0.6221 -1.4934
C -0.2241 0.8632 -1.2910
H 3.0698 1.2940 1.9802
H -2.5494 -0.4405 -0.5552
O 1.2777 -1.8406 0.5648
C 2.1813 0.2994 0.2995
C 0.9543 1.4997 2.1402
H -2.6129 -0.1481 -3.6380
H -0.2033 1.6419 -0.5222
H 0.0981 -3.0274 -0.6629
H 0.5876 -3.6917 0.9231
H 2.1169 1.1817 -0.3343
H 3.1181 -0.2108 0.0744
C 2.1714 0.7064 1.7817
C 1.0534 -0.6404 -0.0187
C -1.5599 0.9074 -1.9921
H -0.9036 1.6486 3.1263
H -0.6905 -2.4457 0.8077
C -0.0307 1.0484 2.9149
H -1.4833 -1.1965 -2.6519
H 0.0155 0.0606 3.3552
H 0.5635 1.0956 -2.0156
C 0.2477 -2.8086 0.3922
H -1.7774 1.8645 -2.4480

Structure: C=CCC/C(=N\CC1CC1)OC

30
C12H13N3O2
C -2.3155 0.7560 -0.3045
H -0.8589 2.5648 1.0937
N -1.5671 0.4575 -1.5147
C 0.0952 1.3359 2.5717
H -0.1468 0.0686 -3.6480
C 2.2166 -1.9279 -0.9948
H 0.6449 2.1480 3.0245
H 1.8399 -2.1188 0.0084
C -1.4644 0.5180 0.9177
H 0.8339 1.5467 -3.4893
C -0.7551 1.5684 1.4994
H 3.1131 -1.3161 -0.9304
C -1.3115 -0.7733 1.4248
H -3.2006 0.1232 -0.2872
N 1.8481 -0.4148 5.0536
C 1.1289 -0.2085 4.1693
C 0.2442 0.0401 3.0679
C 1.1190 -1.2833 -1.7967
O 0.0676 -1.8640 -2.0410
O -0.5671 2.5020 -1.5950
C -0.4635 -1.0188 2.4938
N 1.3582 -0.0226 -2.2318
C 0.3511 0.7386 -2.9497
H -1.3778 -0.5142 -1.7321
H 2.1801 0.4531 -1.9077
C -0.6431 1.3424 -1.9656
H 2.4615 -2.8845 -1.4494
H -0.3467 -2.0172 2.8899
H -1.8551 -1.5949 0.9764
H -2.6290 1.7956 -0.3534

Structure: CC(=O)NCC(=O)NCc1ccc(C#N)cc1

26
C10H14O2
H 4.0396 -4.8820 -0.9582
H -4.0955 4.6710 1.4489
O -2.5284 4.1041 2.7654
C 1.9305 -2.4717 -1.5218
C -0.6816 1.6990 0.7126
H -0.4256 3.7235 1.2005
H -0.1224 -2.9799 -0.9278
H 2.6122 -1.6241 -1.3811
H 0.3481 1.6448 0.3854
C -2.4691 3.1920 1.6540
H -3.1755 2.3762 1.7314
O 2.4532 -3.6329 -0.9101
C -1.0476 -0.6914 0.1208
H -2.4938 0.5317 0.9789
H 1.8333 -2.6440 -2.6027
C -1.1146 2.8879 1.1687
H 1.0116 -0.1881 -0.4197
C 0.2671 -0.9754 -0.4193
C -3.0219 4.5423 1.5040
C 3.6948 -3.9897 -1.4717
H -2.4233 5.3018 1.0167
H 4.4315 -3.1911 -1.3397
C -1.4744 0.4887 0.6198
H 3.5986 -4.2023 -2.5411
H -1.7468 -1.5196 0.1121
C 0.6000 -2.1708 -0.9259

Structure: COC/C=C/C=C\C=C/[C@@H]1CO1

26
C10H14O2
C 0.8352 -3.0576 -0.4494
H 1.7931 3.2173 -0.8183
C -0.8287 4.7649 0.4429
C -0.0969 4.3156 -0.7494
H -0.8170 -4.1694 -1.2037
C 0.7195 3.0847 -0.7401
C 0.1958 1.8536 -0.6473
H -0.6143 -0.6868 -0.4811
H 0.2063 5.0810 -1.4560
H -0.8821 1.7527 -0.5898
H -1.0400 5.8178 0.5786
H 1.5667 -3.8570 -0.4291
H 2.0691 0.7568 -0.6975
H -0.7693 4.1595 1.3382
O -1.5090 4.1499 -0.6512
O -0.8380 -4.2772 0.7967
C 0.9910 0.6463 -0.6307
C -0.8001 -3.4908 1.9680
H 2.3469 -1.6279 -0.5820
C -0.5905 -3.5081 -0.3680
H -1.5464 -2.6906 1.9254
H -1.2840 -2.6629 -0.4090
H -1.0297 -4.1495 2.8002
H 0.1838 -3.0416 2.1221
C 1.2757 -1.7899 -0.5257
C 0.4628 -0.5909 -0.5437

Structure: COC\C=C/C=C/C=C/[C@@H]1CO1